Computed effects of one substituent (gas phase, 298.15 K, ±0.02 eV)

Bond dissociation enthalpy

substituent,molecule,product,bond dissociation enthalpy (eV)
acetyl,CC(=O)c1cccc2ccc(C(N)=O)cc12,CC(=O)c1cccc2c[c]c(C(N)=O)cc12 + [H],4.916
cyano,N#Cc1cccc2ccc(C(N)=O)cc12,N#Cc1cccc2c[c]c(C(N)=O)cc12 + [H],4.889
carboxy,NC(=O)c1ccc2cccc(C(=O)O)c2c1,NC(=O)c1[c]cc2cccc(C(=O)O)c2c1 + [H],4.913
bromo,NC(=O)c1ccc2cccc(Br)c2c1,NC(=O)c1[c]cc2cccc(Br)c2c1 + [H],4.859
hydroxy,NC(=O)c1ccc2cccc(O)c2c1,NC(=O)c1[c]cc2cccc(O)c2c1 + [H],4.844
formyl,NC(=O)c1ccc2cccc(C=O)c2c1,NC(=O)c1[c]cc2cccc(C=O)c2c1 + [H],4.916
cyclopropyl,NC(=O)c1ccc2cccc(C3CC3)c2c1,NC(=O)c1[c]cc2cccc(C3CC3)c2c1 + [H],4.816
chloro,NC(=O)c1ccc2cccc(Cl)c2c1,NC(=O)c1[c]cc2cccc(Cl)c2c1 + [H],4.856
methoxycarbonyl,COC(=O)c1cccc2ccc(C(N)=O)cc12,COC(=O)c1cccc2c[c]c(C(N)=O)cc12 + [H],4.909
ethynyl,C#Cc1cccc2ccc(C(N)=O)cc12,C#Cc1cccc2c[c]c(C(N)=O)cc12 + [H],4.850
acetamido,CC(=O)Nc1cccc2ccc(C(N)=O)cc12,CC(=O)Nc1cccc2c[c]c(C(N)=O)cc12 + [H],4.817
aminomethyl,NCc1cccc2ccc(C(N)=O)cc12,NCc1cccc2c[c]c(C(N)=O)cc12 + [H],4.857
dimethylamino,CN(C)c1cccc2ccc(C(N)=O)cc12,CN(C)c1cccc2c[c]c(C(N)=O)cc12 + [H],4.829
methoxy,COc1cccc2ccc(C(N)=O)cc12,COc1cccc2c[c]c(C(N)=O)cc12 + [H],4.837
hydroxymethyl,NC(=O)c1ccc2cccc(CO)c2c1,NC(=O)c1[c]cc2cccc(CO)c2c1 + [H],4.873
isopropyl,CC(C)c1cccc2ccc(C(N)=O)cc12,CC(C)c1cccc2c[c]c(C(N)=O)cc12 + [H],4.808
tert-butyl,CC(C)(C)c1cccc2ccc(C(N)=O)cc12,CC(C)(C)c1cccc2c[c]c(C(N)=O)cc12 + [H],4.811
methyl,Cc1cccc2ccc(C(N)=O)cc12,Cc1cccc2c[c]c(C(N)=O)cc12 + [H],4.807
carbamoyl,NC(=O)c1ccc2cccc(C(N)=O)c2c1,NC(=O)c1[c]cc2cccc(C(N)=O)c2c1 + [H],4.918
fluoro,NC(=O)c1ccc2cccc(F)c2c1,NC(=O)c1[c]cc2cccc(F)c2c1 + [H],4.847

substituent,molecule,product,bond dissociation enthalpy (eV)
isopropyl,CC(C)c1cc([N+](=O)[O-])no1,CC(C)c1[c]c([N+](=O)[O-])no1 + [H],5.354
chloromethyl,O=[N+]([O-])c1cc(CCl)on1,O=[N+]([O-])c1[c]c(CCl)on1 + [H],5.352
4-aminophenyl,Nc1ccc(-c2cc([N+](=O)[O-])no2)cc1,Nc1ccc(-c2[c]c([N+](=O)[O-])no2)cc1 + [H],5.345
formyl,O=Cc1cc([N+](=O)[O-])no1,O=Cc1[c]c([N+](=O)[O-])no1 + [H],5.420
mercapto,O=[N+]([O-])c1cc(S)on1,O=[N+]([O-])c1[c]c(S)on1 + [H],5.393
4-fluorophenyl,O=[N+]([O-])c1cc(-c2ccc(F)cc2)on1,O=[N+]([O-])c1[c]c(-c2ccc(F)cc2)on1 + [H],5.350
H,O=[N+]([O-])c1ccon1,O=[N+]([O-])c1[c]con1 + [H],5.376
methyl,Cc1cc([N+](=O)[O-])no1,Cc1[c]c([N+](=O)[O-])no1 + [H],5.361
bromo,O=[N+]([O-])c1cc(Br)on1,O=[N+]([O-])c1[c]c(Br)on1 + [H],5.409
aminomethyl,NCc1cc([N+](=O)[O-])no1,NCc1[c]c([N+](=O)[O-])no1 + [H],5.361
chloro,O=[N+]([O-])c1cc(Cl)on1,O=[N+]([O-])c1[c]c(Cl)on1 + [H],5.415
benzyl,O=[N+]([O-])c1cc(Cc2ccccc2)on1,O=[N+]([O-])c1[c]c(Cc2ccccc2)on1 + [H],5.381
dimethylamino,CN(C)c1cc([N+](=O)[O-])no1,CN(C)c1[c]c([N+](=O)[O-])no1 + [H],5.359
tert-butyl,CC(C)(C)c1cc([N+](=O)[O-])no1,CC(C)(C)c1[c]c([N+](=O)[O-])no1 + [H],5.350
methylthio,CSc1cc([N+](=O)[O-])no1,CSc1[c]c([N+](=O)[O-])no1 + [H],5.366

Proton affinity

substituent,molecule,product,proton affinity (eV)
dimethylamino,CN(C)c1cnc(C(=O)O)cn1,CN(C)c1cnc(C(=O)O)c[nH+]1,9.392
amino,Nc1cnc(C(=O)O)cn1,Nc1cnc(C(=O)O)c[nH+]1,9.080
hydroxy,O=C(O)c1cnc(O)cn1,O=C(O)c1c[nH+]c(O)cn1,8.708
nitro,O=C(O)c1cnc([N+](=O)[O-])cn1,O=C(O)c1c[nH+]c([N+](=O)[O-])cn1,8.353
methoxy,COc1cnc(C(=O)O)cn1,COc1cnc(C(=O)O)c[nH+]1,8.917
formyl,O=Cc1cnc(C(=O)O)cn1,O=Cc1cnc(C(=O)O)c[nH+]1,8.740
aminomethyl,NCc1cnc(C(=O)O)cn1,NCc1cnc(C(=O)O)c[nH+]1,9.419
acetyl,CC(=O)c1cnc(C(=O)O)cn1,CC(=O)c1cnc(C(=O)O)c[nH+]1,8.931
ethynyl,C#Cc1cnc(C(=O)O)cn1,C#Cc1cnc(C(=O)O)c[nH+]1,8.934
fluoro,O=C(O)c1cnc(F)cn1,O=C(O)c1c[nH+]c(F)cn1,8.402
acetamido,CC(=O)Nc1cnc(C(=O)O)cn1,CC(=O)Nc1cnc(C(=O)O)c[nH+]1,9.268
isopropyl,CC(C)c1cnc(C(=O)O)cn1,CC(C)c1cnc(C(=O)O)c[nH+]1,9.139
trifluoromethyl,O=C(O)c1cnc(C(F)(F)F)cn1,O=C(O)c1c[nH+]c(C(F)(F)F)cn1,8.477
carboxy,O=C(O)c1cnc(C(=O)O)cn1,O=C(O)c1c[nH+]c(C(=O)O)cn1,8.824
mercapto,O=C(O)c1cnc(S)cn1,O=C(O)c1c[nH+]c(S)cn1,8.835
cyano,N#Cc1cnc(C(=O)O)cn1,N#Cc1cnc(C(=O)O)c[nH+]1,8.344
acetoxy,CC(=O)Oc1cnc(C(=O)O)cn1,CC(=O)Oc1cnc(C(=O)O)c[nH+]1,9.062
ethyl,CCc1cnc(C(=O)O)cn1,CCc1cnc(C(=O)O)c[nH+]1,9.094
vinyl,C=Cc1cnc(C(=O)O)cn1,C=Cc1cnc(C(=O)O)c[nH+]1,9.028
phenyl,O=C(O)c1cnc(-c2ccccc2)cn1,O=C(O)c1c[nH+]c(-c2ccccc2)cn1,9.210